## Calculated enthalpies of isomers of C6H12N2O (isolated molecules, 298.15 K, machine-learned potential, ±1.7 kJ/mol)

isomer: enthalpy above the lowest of these (kJ/mol)
C[C@@H]1CC(=O)N(CN)C1: 0
CN1C[C@@H](CN)CC1=O: 15
CN(C)[C@@H]1CNC(=O)C1: 49
CC[C@@H]1CC(=O)N(N)C1: 75
CN(C)N1CCCC1=O: 127